**Proton affinities, calculated (isolated molecules, 298.15 K, machine-learned potential, ±1.9 kJ/mol)**

O=[N+]([O-])c1ccno1

| ion formed | atom | proton affinity (kJ/mol) |
| --- | --- | --- |
| O=[N+]([O-])c1cc[nH+]o1 | N | 778 |

Cc1nc(C#N)c[nH]1

| ion formed | atom | proton affinity (kJ/mol) |
| --- | --- | --- |
| Cc1[nH]cc(C#N)[nH+]1 | N | 903 |
| Cc1nc(C#[NH+])c[nH]1 | N | 832 |